Isomers, computed (isolated molecules, 298.15 K, ±0.8 kcal/mol)

**C15H16N4O**

{"isomer": "O=C(Nc1ccccn1)[C@@H]1CCCNc2cccnc21", "relative_enthalpy_kcal_per_mol": 10.5}
{"isomer": "CNc1cc(C(=O)Nc2ccc3c(c2)CCC3)ncn1", "relative_enthalpy_kcal_per_mol": 0.0}
{"isomer": "CNc1cc2c(nn1)[C@@H](CC(=O)c1ccccc1)CN2", "relative_enthalpy_kcal_per_mol": 42.4}
{"isomer": "Cc1n[nH]nc1OCC#C[C@@H]1CCc2ccncc2C1", "relative_enthalpy_kcal_per_mol": 84.9}

**C14H12FNO**

{"isomer": "CC(=O)Nc1cccc(-c2ccc(F)cc2)c1", "relative_enthalpy_kcal_per_mol": 0.0}
{"isomer": "O=C(Cc1ccccc1)Nc1cccc(F)c1", "relative_enthalpy_kcal_per_mol": 3.1}
{"isomer": "CC(=O)Cc1ncccc1-c1ccc(F)cc1", "relative_enthalpy_kcal_per_mol": 14.3}